# Deprotonation enthalpies of CC(=O)NC(C)(C)C, calculated (gas phase, 298.15 K, ±0.5 kcal/mol)

ion formed: atom, deprotonation enthalpy (kcal/mol)
CC(=O)[N-]C(C)(C)C: N, 359.7
[CH2-]C(=O)NC(C)(C)C: C, 376.8